## Bond lengths and angles (computed, isolated molecules, atoms numbered as in the SMILES, hydrogens last)

### CP(C)[N@]1C[C@H]1C=O

bond: length (Å)
- C1-P2: 1.826
- P2-C3: 1.826
- P2-N4: 1.748
- N4-C5: 1.456
- C5-C6: 1.486
- C6-C7: 1.482
- C7=O8: 1.206
- C6-N4: 1.475

angle: value (degrees)
- C1-P2-C3: 99.5
- C1-P2-N4: 97.2
- C3-P2-N4: 97.3
- P2-N4-C5: 115.4
- P2-N4-C6: 113.8
- C5-N4-C6: 60.9
- N4-C5-C6: 60.1
- C5-C6-C7: 118.9
- C5-C6-N4: 58.9
- C7-C6-N4: 113.9
- C6-C7-O8: 123.9

### CP(C)[N@]1C[C@H]1CC#N

bond: length (Å)
- C1-P2: 1.826
- P2-C3: 1.825
- P2-N4: 1.746
- N4-C5: 1.471
- C5-C6: 1.475
- C6-C7: 1.508
- C7-C8: 1.464
- C8#N9: 1.156
- C6-N4: 1.461

angle: value (degrees)
- C1-P2-C3: 99.6
- C1-P2-N4: 97.6
- C3-P2-N4: 97.2
- P2-N4-C5: 115.7
- P2-N4-C6: 114.8
- C5-N4-C6: 60.4
- N4-C5-C6: 59.5
- C5-C6-C7: 121.2
- C5-C6-N4: 60.1
- C7-C6-N4: 115.1
- C6-C7-C8: 110.6
- C7-C8-N9: 177.7